Bond dissociation enthalpy by substituent (calculated, gas phase, 298.15 K, ±2 kJ/mol):

substituent: molecule; product; bond dissociation enthalpy (kJ/mol)
amino: CSC(C)(C)CN; [CH2]C(C)(CN)SC + [H]; 420
ethyl: CCCC(C)(C)SC; [CH2]C(C)(CCC)SC + [H]; 420
H: CSC(C)(C)C; [CH2]C(C)(C)SC + [H]; 420
dimethylamino: CSC(C)(C)CN(C)C; [CH2]C(C)(CN(C)C)SC + [H]; 421
aminomethyl: CSC(C)(C)CCN; [CH2]C(C)(CCN)SC + [H]; 421
vinyl: C=CCC(C)(C)SC; [CH2]C(C)(CC=C)SC + [H]; 421
methylthio: CSCC(C)(C)SC; [CH2]C(C)(CSC)SC + [H]; 422
fluoro: CSC(C)(C)CF; [CH2]C(C)(CF)SC + [H]; 423
methyl: CCC(C)(C)SC; [CH2]C(C)(CC)SC + [H]; 423
carboxy: CSC(C)(C)CC(=O)O; [CH2]C(C)(CC(=O)O)SC + [H]; 424
acetoxy: CSC(C)(C)COC(C)=O; [CH2]C(C)(COC(C)=O)SC + [H]; 424
benzyl: CSC(C)(C)CCc1ccccc1; [CH2]C(C)(CCc1ccccc1)SC + [H]; 426

isopropyl: C=CC(NC(=O)c1ccccc1)C(C)C; C=CC(NC(=O)c1c[c]ccc1)C(C)C + [H]; 472
methoxycarbonyl: C=CC(NC(=O)c1ccccc1)C(=O)OC; C=CC(NC(=O)c1c[c]ccc1)C(=O)OC + [H]; 472
phenyl: C=CC(NC(=O)c1ccccc1)c1ccccc1; C=CC(NC(=O)c1c[c]ccc1)c1ccccc1 + [H]; 472
vinyl: C=CC(C=C)NC(=O)c1ccccc1; C=CC(C=C)NC(=O)c1c[c]ccc1 + [H]; 472
cyclopropyl: C=CC(NC(=O)c1ccccc1)C1CC1; C=CC(NC(=O)c1c[c]ccc1)C1CC1 + [H]; 472
carboxy: C=CC(NC(=O)c1ccccc1)C(=O)O; C=CC(NC(=O)c1c[c]ccc1)C(=O)O + [H]; 472
formyl: C=CC(C=O)NC(=O)c1ccccc1; C=CC(C=O)NC(=O)c1c[c]ccc1 + [H]; 472
methyl: C=CC(C)NC(=O)c1ccccc1; C=CC(C)NC(=O)c1c[c]ccc1 + [H]; 472
trifluoromethyl: C=CC(NC(=O)c1ccccc1)C(F)(F)F; C=CC(NC(=O)c1c[c]ccc1)C(F)(F)F + [H]; 473
fluoro: C=CC(F)NC(=O)c1ccccc1; C=CC(F)NC(=O)c1c[c]ccc1 + [H]; 473
cyano: C=CC(C#N)NC(=O)c1ccccc1; C=CC(C#N)NC(=O)c1c[c]ccc1 + [H]; 473
nitro: C=CC(NC(=O)c1ccccc1)[N+](=O)[O-]; C=CC(NC(=O)c1c[c]ccc1)[N+](=O)[O-] + [H]; 473

carboxy: O=C(O)CCCCCO; O=C(O)CCCC[CH]O + [H]; 390
carbamoyl: NC(=O)CCCCCO; NC(=O)CCCC[CH]O + [H]; 391
acetyl: CC(=O)CCCCCO; CC(=O)CCCC[CH]O + [H]; 394
nitro: O=[N+]([O-])CCCCCO; O=[N+]([O-])CCCC[CH]O + [H]; 396
mercapto: OCCCCCS; O[CH]CCCCS + [H]; 397
ethynyl: C#CCCCCCO; C#CCCCC[CH]O + [H]; 398
trifluoromethyl: OCCCCCC(F)(F)F; O[CH]CCCCC(F)(F)F + [H]; 398
chloro: OCCCCCCl; O[CH]CCCCCl + [H]; 398
benzyl: OCCCCCCc1ccccc1; O[CH]CCCCCc1ccccc1 + [H]; 398
cyclopropyl: OCCCCCC1CC1; O[CH]CCCCC1CC1 + [H]; 398
ethyl: CCCCCCCO; CCCCCC[CH]O + [H]; 400
hydroxy: OCCCCCO; O[CH]CCCCO + [H]; 400